Calculated bond dissociation enthalpy by substituent (isolated molecules, 298.15 K, ±0.5 kcal/mol):

substituent,molecule,product,bond dissociation enthalpy (kcal/mol)
tert-butyl,CC(C)(C)c1cccc(NCF)c1,CC(C)(C)c1cccc([NH])c1 + [CH2]F,80.4
aminomethyl,NCc1cccc(NCF)c1,[NH]c1cccc(CN)c1 + [CH2]F,80.4
hydroxy,Oc1cccc(NCF)c1,[NH]c1cccc(O)c1 + [CH2]F,80.5
H,FCNc1ccccc1,[CH2]F + [NH]c1ccccc1,80.6
benzyl,FCNc1cccc(Cc2ccccc2)c1,[CH2]F + [NH]c1cccc(Cc2ccccc2)c1,80.6
vinyl,C=Cc1cccc(NCF)c1,C=Cc1cccc([NH])c1 + [CH2]F,80.7
phenyl,FCNc1cccc(-c2ccccc2)c1,[CH2]F + [NH]c1cccc(-c2ccccc2)c1,80.9
fluoro,FCNc1cccc(F)c1,[CH2]F + [NH]c1cccc(F)c1,81.3